Calculated enthalpies of isomers (isolated molecules, 298.15 K)

C11H10O4 (±0.7 kcal/mol)

isomer: relative enthalpy (kcal/mol)
- CC(=O)CC(=O)c1cccc(C(=O)O)c1: 0.0
- CC(=O)c1cccc(C(=O)CC(=O)O)c1: 1.2
- CC(=O)CC(=O)C(=O)Oc1ccccc1: 21.7
- C=C/C=C(\CC(=O)O)C(=O)c1ccco1: 40.0
- COC(=O)CC(=C=O)Oc1ccccc1: 51.7

C14H23NO2 (±0.3 kcal/mol)

- O=C(C[C@@H]1CC[C@@H]2CCC[C@@H]21)[C@@H]1CNCOC1: 0.0
- O=C(C[C@@H]1CC[C@@H]2CCC[C@H]21)[C@H]1CNCOC1: 5.7
- O=C(C[C@@H]1CC[C@@H]2CCC[C@H]21)[C@@H]1CNCOC1: 6.0
- O=C(C[C@@H]1CC[C@H]2CCC[C@@H]21)[C@@H]1CNCOC1: 6.3

C13H14OS (±0.2 kcal/mol)

- C=C/C=C(\C(=O)c1cccs1)C1CCC1: 0.0
- C=C/C=C(/C(=O)c1cccs1)C1CCC1: 0.2

C13H19N (±0.2 kcal/mol)

- c1[nH]cc2c1CCCC[C@@H]1CCC[C@@H]21: 0.0
- c1[nH]cc2c1CCCC[C@@H]1CCC[C@H]21: 0.4

C7H10O3 (±0.2 kcal/mol)

- C=C[C@@H](O)O/C=C/C(C)=O: 0.0
- C=C[C@@H](O)O/C=C\C(C)=O: 1.3

C5H6N2O4 (±0.2 kcal/mol)

- C=C/C=N/OC(=O)C[N+](=O)[O-]: 0.0
- C=C/C=N\OC(=O)C[N+](=O)[O-]: 0.7

C11H11N3O4 (±0.8 kcal/mol)

- N#C[C@@](N)(CCC(=O)O)c1ccc([N+](=O)[O-])cc1: 0.0
- CC(=O)OC[C@@](N)(C#N)c1ccc([N+](=O)[O-])cc1: 8.9
- COC(=O)[C@@](N)(C#N)Cc1ccc([N+](=O)[O-])cc1: 13.3
- OCCc1ccc(Oc2cnno2)cc1/C=N/O: 41.3
- C=C[C@@H](N/C=C\[N+](=O)[O-])c1ccc([N+](=O)[O-])cc1: 94.1

C6H9FO (±0.18 kcal/mol)

- O=C[C@@H]1CC[C@@H](F)C1: 0.0
- O=C[C@@H]1CC[C@H](F)C1: 0.9